Tautomeric equilibria (calculated, isolated molecules, 298.15 K, machine-learned potential, ±0.4 kcal/mol)

tautomer A: tautomer B, ΔH (A to B) (kcal/mol), ΔG (A to B) (kcal/mol), B at equilibrium (%)
- CC(CCCN)[N+](=O)[O-]: CC(CCCN)=[N+]([O-])O, 10.6, 10.8, <1
- CC(CCCO)C(=O)OO: CC(CCCO)=C(O)OO, 23.7, 23.5, <1
- CC(CCCO)[N+](=O)[O-]: CC(CCCO)=[N+]([O-])O, 8.7, 8.2, <1